Conformers (calculated, isolated molecules, atoms numbered as in the SMILES, hydrogens last, ±0.1 kcal/mol)

**CC[C@]1(/N=C/c2csnc2COc2c[nH]cn2)[C@@H]2O[C@@H]2O[C@@]1(C)F**

conformer: shape, relative energy (kcal/mol)
1: C1-C2-C3-N4 59°; C2-C3-N4-C5 60°; N4-C5-C6-C7 -16°; N9-C10-C11-O12 119°; C10-C11-O12-C13 134°, 0.00
2: C1-C2-C3-N4 62°; C2-C3-N4-C5 60°; N4-C5-C6-C7 8°; N9-C10-C11-O12 -134°; C10-C11-O12-C13 69°, 0.50
3: C1-C2-C3-N4 73°; C2-C3-N4-C5 -94°; N4-C5-C6-C7 10°; N9-C10-C11-O12 -125°; C10-C11-O12-C13 -161°, 0.87
4: C1-C2-C3-N4 58°; C2-C3-N4-C5 180°; N4-C5-C6-C7 -168°; N9-C10-C11-O12 -114°; C10-C11-O12-C13 -151°, 1.27
5: C1-C2-C3-N4 -56°; C2-C3-N4-C5 175°; N4-C5-C6-C7 14°; N9-C10-C11-O12 -121°; C10-C11-O12-C13 -143°, 1.72

**CC[C@]1(/N=C\c2csnc2COc2c[nH]cn2)[C@H]2O[C@H]2O[C@]1(C)F**

1: C1-C2-C3-N4 -179°; C2-C3-N4-C5 -97°; N4-C5-C6-C7 -86°; N9-C10-C11-O12 -153°; C10-C11-O12-C13 -134°, 0.00
2: C1-C2-C3-N4 64°; C2-C3-N4-C5 -115°; N4-C5-C6-C7 82°; N9-C10-C11-O12 147°; C10-C11-O12-C13 165°, 0.14

**CC(=O)CCOC(=N)CC(C)(C)C**

1: C1-C2-C4-C5 77°; C2-C4-C5-O6 69°; C4-C5-O6-C7 -90°; C5-O6-C7-N8 -1°; O6-C7-C9-C10 -89°, 0.00
2: C1-C2-C4-C5 -44°; C2-C4-C5-O6 -55°; C4-C5-O6-C7 -83°; C5-O6-C7-N8 1°; O6-C7-C9-C10 -94°, 0.84
3: C1-C2-C4-C5 -109°; C2-C4-C5-O6 60°; C4-C5-O6-C7 178°; C5-O6-C7-N8 -2°; O6-C7-C9-C10 87°, 1.06
4: C1-C2-C4-C5 179°; C2-C4-C5-O6 -180°; C4-C5-O6-C7 179°; C5-O6-C7-N8 2°; O6-C7-C9-C10 90°, 1.31
5: C1-C2-C4-C5 -173°; C2-C4-C5-O6 -178°; C4-C5-O6-C7 -179°; C5-O6-C7-N8 3°; O6-C7-C9-C10 92°, 1.34